Calculated isomers of C9H9NO (isolated molecules, 298.15 K, from a machine-learned potential, ±0.2 kcal/mol)

isomer,enthalpy above the lowest of these (kcal/mol)
O[C@@H]1[C@H]2[C@H](c3ccncc3)[C@@H]12,2.0
O[C@H]1[C@H]2[C@H](c3ccncc3)[C@@H]12,0.0